Electron affinities of radicals (computed, gas phase, 298.15 K, ±0.019 eV)

{"radical": "CP(C)C(Cl)C[NH]", "anion": "CP(C)C(Cl)C[NH-]", "electron_affinity_ev": 1.369}